# Calculated conformers of O=[N+]([O-])/C(=N\O)c1cccc2ncccc12 (gas phase, atoms numbered as in the SMILES, hydrogens last, ±0.1 kcal/mol)

| conformer | shape | ΔE (kcal/mol) |
| --- | --- | --- |
| 1 | O1-N2-C4-N5 -86°; C4-N5-O6-H17 179°; N2-C4-C7-C8 -27° | 0.00 |
| 2 | O1-N2-C4-N5 -104°; C4-N5-O6-H17 -179°; N2-C4-C7-C8 -118° | 0.75 |